Relaxed molecules, computed positions (bohr). Atoms in the order of the SMILES, hydrogens last

# CCC/C(=N/O)NC(C)=O

Bonds of each atom but hydrogen, with their lengths:
C1: C2 2.872, H11 2.061, H12 2.058, H13 2.059
C2: C1 2.872, C3 2.887, H14 2.063, H15 2.060
C3: C2 2.887, C4 2.822, H16 2.056, H17 2.060
C4: C3 2.822, N5 2.427, N7 2.626
N5: C4 2.427, O6 2.681
O6: N5 2.681, H18 1.811
N7: C4 2.626, C8 2.604, H19 1.904
C8: N7 2.604, C9 2.851, O10 2.291
C9: C8 2.851, H20 2.051, H21 2.057, H22 2.059
O10: C8 2.291

Double bonds: C4=N5, C8=O10

C4=N5 Z: N7 and O6 on the same side

atom x y z
C1 0.533 5.892 1.185
C2 1.292 3.129 0.986
C3 -0.781 1.410 2.027
C4 -0.144 -1.330 1.797
N5 0.483 -2.498 3.830
O6 1.107 -5.049 3.292
N7 -0.123 -2.574 -0.516
C8 -1.009 -1.738 -2.818
C9 -0.897 -3.723 -4.862
O10 -1.842 0.363 -3.190
H11 0.127 6.406 3.139
H12 2.028 7.131 0.502
H13 -1.156 6.259 0.066
H14 3.032 2.787 2.040
H15 1.653 2.649 -0.985
H16 -2.548 1.795 1.048
H17 -1.044 1.771 4.038
H18 1.542 -5.682 4.932
H19 0.460 -4.383 -0.406
H20 -0.787 -2.785 -6.683
H21 0.700 -4.999 -4.629
H22 -2.631 -4.831 -4.800

# O=C[C@@H](/C=C\CO)Oc1ccccc1

Bonds of each atom but hydrogen, with their lengths:
O1: C2 2.282
C2: O1 2.282, C3 2.871, H15 2.080
C3: C2 2.871, C4 2.852, O8 2.677, H16 2.062
C4: C3 2.852, C5 2.521, H17 2.047
C5: C4 2.521, C6 2.834, H18 2.051
C6: C5 2.834, O7 2.660, H19 2.064, H20 2.072
O7: C6 2.660, H21 1.828
O8: C3 2.677, C9 2.587
C9: O8 2.587, C10 2.628, C14 2.636
C10: C9 2.628, C11 2.635, H22 2.038
C11: C10 2.635, C12 2.620, H23 2.044
C12: C11 2.620, C13 2.633, H24 2.041
C13: C12 2.633, C14 2.617, H25 2.042
C14: C9 2.636, C13 2.617, H26 2.042

Double bonds: O1=C2, C4=C5
Aromatic bonds: C9:C10, C9:C14, C10:C11, C11:C12, C12:C13, C13:C14

C3 [C@@H]: H16, C4, O8 clockwise seen from C2
C4=C5 Z: C3 and C6 on the same side

atom x y z
O1 -2.923 -0.107 -6.240
C2 -3.416 -0.358 -4.026
C3 -1.460 -0.094 -1.941
C4 -0.671 2.631 -1.653
C5 1.035 3.906 -3.001
C6 2.697 3.001 -5.111
O7 2.387 0.454 -5.811
O8 -2.708 -0.968 0.260
C9 -1.250 -1.469 2.338
C10 1.365 -1.218 2.405
C11 2.652 -1.818 4.625
C12 1.363 -2.644 6.751
C13 -1.258 -2.879 6.658
C14 -2.566 -2.296 4.467
H15 -5.342 -0.802 -3.379
H16 0.135 -1.306 -2.428
H17 -1.714 3.618 -0.194
H18 1.290 5.887 -2.535
H19 4.665 3.209 -4.526
H20 2.432 4.265 -6.731
H21 0.705 0.267 -6.502
H22 2.408 -0.557 0.784
H23 4.686 -1.625 4.671
H24 2.379 -3.099 8.462
H25 -2.290 -3.522 8.299
H26 -4.597 -2.473 4.357